A distorted molecule: computed positions (Å) and forces (eV/Å, ±0.009); atoms in the order of the SMILES, hydrogens last

C=CO[C@@H](/C=C\CC)Oc1ccccc1

Energy above the relaxed shape: 2.338 eV

atom x y z Fx Fy Fz
C1 -2.457 -0.260 2.017 5.793 -1.047 3.340
C2 -1.749 -0.241 0.909 0.616 0.605 -0.214
O3 -0.323 -0.252 0.835 -3.941 -0.792 2.660
C4 0.107 -0.461 -0.416 1.314 2.071 -2.675
C5 -0.381 -1.565 -1.270 2.613 -5.967 6.440
C6 -0.168 -2.890 -0.710 -1.536 4.629 -4.190
C7 0.555 -3.251 0.467 2.451 0.077 0.945
C8 -0.335 -3.742 1.540 -0.135 -2.318 2.244
O9 -0.271 0.657 -1.211 1.122 2.322 -1.342
C10 0.451 1.898 -1.106 -0.349 -1.951 1.667
C11 0.315 2.845 -2.163 -0.847 -3.002 1.822
C12 0.851 4.045 -1.968 0.443 2.481 -1.843
C13 1.592 4.343 -0.844 0.852 1.473 0.915
C14 1.776 3.514 0.209 -1.784 -4.857 -0.218
C15 1.160 2.127 0.084 0.796 4.794 -2.410
H16 -3.448 -0.230 2.088 -3.774 0.246 -0.198
H17 -1.877 -0.430 3.021 -1.214 0.435 -1.887
H18 -2.315 -0.055 0.023 0.469 -0.093 -0.930
H19 1.180 -0.471 -0.226 0.376 -0.180 -0.774
H20 -0.948 -1.469 -2.088 -1.820 0.743 -2.838
H21 -0.567 -3.656 -1.332 -0.283 -0.801 -0.211
H22 1.324 -4.041 0.218 -0.729 0.758 0.243
H23 1.091 -2.375 0.866 0.065 -0.368 -0.204
H24 -0.924 -4.618 1.223 0.122 0.328 -0.014
H25 -1.014 -3.031 1.953 -0.536 0.830 -0.207
H26 0.228 -4.098 2.455 -0.244 0.301 -1.081
H27 -0.314 2.538 -2.954 -0.344 0.038 -0.914
H28 0.738 4.827 -2.761 0.152 -0.766 0.866
H29 2.035 5.309 -0.763 0.134 0.663 -0.133
H30 2.289 3.681 1.138 0.258 0.583 -0.096
H31 1.249 1.464 0.870 -0.039 -1.236 1.235

Bond to hydrogen, length, relaxed length, force on H away from its neighbour:
C1–H16 0.994 1.078 3.756
C1–H17 1.172 1.080 -2.281
C2–H18 1.068 1.081 0.507
C4–H19 1.090 1.090 0.237
C5–H20 1.000 1.082 3.425
C6–H21 1.064 1.085 0.806
C7–H22 1.130 1.093 -1.079
C7–H23 1.102 1.090 -0.335
C8–H24 1.102 1.089 -0.322
C8–H25 1.066 1.089 0.815
C8–H26 1.132 1.088 -1.090
C11–H27 1.056 1.079 0.878
C12–H28 1.119 1.081 -1.164
C13–H29 1.066 1.079 0.646
C14–H30 1.074 1.081 0.131
C15–H31 1.032 1.078 1.731